**Isomers (computed, gas phase, 298.15 K)**

C8H10N2O2 (±2 kJ/mol)

| isomer | relative enthalpy (kJ/mol) |
| --- | --- |
| CCc1ccnc(C(=O)OC)n1 | 33 |
| CCc1ncc(OC(C)=O)cn1 | 17 |
| CCc1ncc(C(=O)OC)cn1 | 11 |
| CCc1cnc(OC(C)=O)nc1 | 0 |

C10H16O3 (±1 kJ/mol)

| isomer | relative enthalpy (kJ/mol) |
| --- | --- |
| C=C[C@@H](CC)OC/C=C\OC(C)=O | 5 |
| C=C[C@@H](CC)OC/C=C/OC(C)=O | 0 |

C15H13F3N2O3S (±1.4 kJ/mol)

| isomer | relative enthalpy (kJ/mol) |
| --- | --- |
| CS(=O)(=O)c1c(/C=C\c2cncnc2)cc(C(F)(F)F)cc1CO | 7 |
| CS(=O)(=O)c1c(/C=C/c2cncnc2)cc(C(F)(F)F)cc1CO | 0 |

C5H10OSSi (±0.8 kJ/mol)

| isomer | relative enthalpy (kJ/mol) |
| --- | --- |
| C=CO[C@@H]([SiH3])/C=C/S | 6 |
| C=CO[C@@H]([SiH3])/C=C\S | 0 |

C8H7N5O4 (±1.1 kJ/mol)

| isomer | relative enthalpy (kJ/mol) |
| --- | --- |
| COc1c(/C(=N/O)C(N)=O)cnc2nonc12 | 11 |
| COc1c(/C(=N\O)C(N)=O)cnc2nonc12 | 0 |

C11H15BrF3NO2S3 (±1.3 kJ/mol)

| isomer | relative enthalpy (kJ/mol) |
| --- | --- |
| CS[C@@]1(Br)C[C@]2(S(=O)(=O)CF)[C@@H]([C@@H]3CC[C@@H]31)[N@]2C(F)(F)S | 129 |
| CS[C@@]1(Br)C[C@@]2(S(=O)(=O)CF)[C@H]([C@H]3CC[C@H]31)[N@@]2C(F)(F)S | 129 |
| CS[C@@]1(Br)C[C@@]2(S(=O)(=O)CF)[C@@H]([C@@H]3CC[C@@H]31)[N@@]2C(F)(F)S | 0 |

C12H13N3O4S (±1.3 kJ/mol)

| isomer | relative enthalpy (kJ/mol) |
| --- | --- |
| C[C@@H](Oc1nc2c(o1)C[C@@H](C(=O)O)CC2)c1cnsn1 | 0 |
| C[C@@H](Oc1nc2c(o1)C[C@H](C(=O)O)CC2)c1cnsn1 | 0 |

C9H16O (±0.8 kJ/mol)

| isomer | relative enthalpy (kJ/mol) |
| --- | --- |
| COC1C[C@@H]2CCC[C@H]2C1 | 36 |
| CO[C@H]1C[C@H]2CCC[C@H]2C1 | 2 |
| CO[C@@H]1C[C@H]2CCC[C@H]2C1 | 0 |